Bond lengths and angles of COc1cc(Cc2ccccc2OC(F)(F)F)cc(F)n1, computed (gas phase, atoms numbered as in the SMILES, hydrogens last):

bond: length (Å)
C1-O2: 1.427
O2-C3: 1.341
C3:C4: 1.399
C4:C5: 1.382
C5-C6: 1.510
C6-C7: 1.505
C7:C8: 1.393
C8:C9: 1.391
C9:C10: 1.388
C10:C11: 1.391
C11:C12: 1.385
C12-O13: 1.399
O13-C14: 1.349
C14-F15: 1.320
C14-F16: 1.337
C14-F17: 1.329
C5:C18: 1.399
C18:C19: 1.375
C19-F20: 1.335
C19:N21: 1.317
N21:C3: 1.324
C12:C7: 1.393
C1-H22: 1.087
C1-H23: 1.087
C1-H24: 1.084
C4-H25: 1.079
C6-H26: 1.091
C6-H27: 1.089
C8-H28: 1.082
C9-H29: 1.080
C10-H30: 1.080
C11-H31: 1.079
C18-H32: 1.079

angle: value (degrees)
C1-O2-C3: 116.3
O2-C3-C4: 117.1
O2-C3-N21: 119.2
C4-C3-N21: 123.8
C3-C4-C5: 118.2
C4-C5-C6: 120.9
C4-C5-C18: 118.8
C6-C5-C18: 120.3
C5-C6-C7: 112.5
C6-C7-C8: 121.7
C6-C7-C12: 120.8
C8-C7-C12: 117.5
C7-C8-C9: 121.2
C8-C9-C10: 119.9